# Computed bonds broken and formed (gas phase, 298.15 K, bond dissociation enthalpies in kJ/mol, ±2 kJ/mol)

CC(C)(C)C1CCCC(S)C1 + OO -> O + CC(C)(C)C1CC(S)CCC1O: ΔH -268 kJ/mol
  broken: H-C in CC(C)(C)C1CCCC(S)C1 412, O-O in OO 210
  formed: H-O in O 496, C-O in CC(C)(C)C1CC(S)CCC1O 394

CC(C)C1CCCC(C(=O)O)C1 + S -> CS + CCC1CCCC(C(=O)O)C1: ΔH 20 kJ/mol
  broken: C-C in CC(C)C1CCCC(C(=O)O)C1 364, S-H in S 380
  formed: C-S in CS 311, C-H in CCC1CCCC(C(=O)O)C1 413